Calculated geometry (isolated molecules, Å, at the energy minimum)

**C#Cc1nc([C@H]([C@H](CCl)[C@@H](N)c2ccnc(CN)n2)N(C)C)no1, C15H20ClN7O**

Rotational constants (GHz): 0.253, 0.207, 0.169

44
C#Cc1nc([C@H]([C@H](CCl)[C@@H](N)c2ccnc(CN)n2)N(C)C)no1 C15H20ClN7O
N 0.3365 1.4148 1.4410
C -0.7819 -1.3163 2.9879
H -1.0866 -3.1866 0.1045
N -1.5381 1.6452 0.2108
N 3.2628 -1.9504 0.6662
H 4.6827 -1.0861 -0.7016
H -2.7801 0.2700 2.2705
C -0.7323 -2.6844 -0.7888
C -1.1097 2.8111 0.5886
Cl -1.5391 -3.4708 -2.1823
C -0.6326 -0.6984 0.6594
H -0.2516 -1.2151 -2.7146
H -2.5623 6.1150 -0.1513
H 0.1899 -1.7968 2.8892
C 1.1126 1.5506 -1.9840
H -3.3777 -1.3818 2.4931
N -1.4008 0.4806 -2.6178
H -1.3831 -1.8812 3.6986
H 0.3856 2.1586 -2.4982
C -1.6708 4.0813 0.3030
H -0.6276 -0.3061 3.3917
C 2.3580 2.0353 -1.6084
O 0.0009 2.7679 1.3305
H 4.3772 -0.1847 0.7739
C -2.7918 -0.7399 1.8375
H 0.3895 -1.0328 0.8411
H 3.9646 -2.5719 1.0446
C -0.4784 -0.4450 -1.9743
N -1.4608 -1.3117 1.7005
H 2.6440 3.0568 -1.8266
C 2.8999 0.0354 -0.7084
C 0.8414 0.2264 -1.6735
N 3.2567 1.2988 -0.9573
H 0.3358 -2.8367 -0.9152
N 1.7542 -0.5406 -1.0618
H -2.1136 -0.0481 -3.1019
C -2.1421 5.1628 0.0624
H -1.8696 1.0433 -1.9172
C -0.5974 0.8012 0.7636
H -3.2922 -0.6879 0.8737
H 2.7318 -2.4692 -0.0206
C 3.9036 -0.8123 0.0213
C -1.0619 -1.2005 -0.7357
H -2.1456 -1.0997 -0.8139

**C#Cc1nc([C@H]([C@@H](CCl)[C@H](N)c2ccnc(CN)n2)N(C)C)no1, C15H20ClN7O**

Rotational constants (GHz): 0.504, 0.108, 0.100

44
C#Cc1nc([C@H]([C@@H](CCl)[C@H](N)c2ccnc(CN)n2)N(C)C)no1 C15H20ClN7O
H -2.8534 -2.4519 1.3722
H -0.6081 -1.1181 -1.8179
C -0.4751 -1.4654 -0.7920
H -1.6447 0.3812 0.8113
H 0.8979 2.7877 4.0655
C 0.6459 2.8369 3.0142
C 1.2543 -4.4565 -1.5315
H 0.5446 -0.7012 0.9602
H 0.2604 5.4192 -0.4596
N 0.9371 6.4567 1.2321
N 1.1978 -3.0399 0.1278
C -2.5895 -2.5697 -1.2390
N 0.9447 3.9793 2.3852
H 1.9554 5.1150 -0.1043
N -1.8126 -1.7822 -0.2936
O 1.7703 -4.2329 -0.3158
C -0.2298 1.9290 1.0158
H -2.3140 1.0063 -1.1807
H -1.4040 -3.4130 1.0290
H 2.3341 -7.4926 -3.3169
H 1.0910 0.9194 -1.5185
C 0.9736 5.2975 0.3535
H -0.1689 0.8502 2.8921
C -1.8235 -2.3983 1.0228
H -2.5872 -2.0777 -2.2101
C 0.4132 -2.6802 -0.8534
N 0.0328 3.0704 0.3868
H -1.2532 -1.7975 1.7294
Cl 2.6785 0.8683 0.2199
C 0.1942 -0.3264 -0.0032
C 0.6164 4.0432 1.0989
N -1.3429 1.2572 -1.0763
H 1.8757 -0.6602 -1.3382
C -0.8376 0.8042 0.2123
H -1.2450 2.2621 -1.1468
C 1.6699 -5.6227 -2.2222
H -3.6164 -2.6305 -0.8811
C 1.3973 0.1571 -0.8066
C 0.0544 1.7698 2.3706
C 2.0250 -6.6165 -2.8017
H -2.2083 -3.5902 -1.3709
N 0.4163 -3.5471 -1.9255
H 1.4255 7.2326 0.8089
H 1.4081 6.2269 2.0976

**C#Cc1nc(C(C)(C)C(F)(F)F)cnc1Cc1ccc(CN)cc1, C18H18F3N3**

Rotational constants (GHz): 0.426, 0.111, 0.103

42
C#Cc1nc(C(C)(C)C(F)(F)F)cnc1Cc1ccc(CN)cc1 C18H18F3N3
H 0.1582 3.3378 -0.3254
H 5.0804 -2.7242 -1.2325
H 2.0501 -3.2135 -0.9467
H -5.4654 1.4644 2.5981
F 5.1190 -2.8311 1.2934
C -2.6959 1.8340 -0.9538
H 3.8195 -1.9283 -2.1890
N 1.7380 -0.7300 -1.3010
C -0.2461 2.4428 -0.7962
H -0.3851 2.6402 -1.8579
C 2.6534 -3.1600 -0.0445
H -4.7752 1.3076 -0.9911
F 3.5404 -1.7740 2.2990
H 1.9918 -3.1896 0.8192
C 2.3946 0.3927 0.6743
H 3.0047 0.4668 1.5606
C 4.4138 -1.8658 -1.2813
H -2.9776 1.5714 2.8795
H -4.6613 -0.7751 2.5314
C -1.6895 1.9792 1.2187
H -5.2811 -1.0080 1.0580
H -0.8229 2.1723 1.8382
C 0.0508 0.1885 -2.6751
H -2.6195 1.9113 -2.0304
C -3.9097 1.4897 -0.3659
C -1.5741 2.0823 -0.1690
H -1.2554 0.0834 -4.5266
C -2.9015 1.6360 1.8007
C -4.0287 1.3812 1.0169
N 1.5319 1.3907 0.4752
N -5.4189 -0.4957 1.9204
C 0.8698 0.2629 -1.5011
F 5.0657 -0.6838 1.2352
H -6.1584 1.2157 1.0075
H 5.0108 -0.9564 -1.3169
C 4.2963 -1.7815 1.1914
C 2.5062 -0.6793 -0.2116
C 3.4631 -1.8594 -0.0793
H 3.3195 -4.0193 -0.0093
C -5.3234 0.9418 1.6521
C 0.7577 1.3415 -0.6065
C -0.6460 0.1407 -3.6587

**C#Cc1nc([C@H](C)F)[nH]c1O[C@H](N)S(=O)(=O)c1cccc2c1CC2, C16H16FN3O3S**

Rotational constants (GHz): 0.349, 0.220, 0.186

40
C#Cc1nc([C@H](C)F)[nH]c1O[C@H](N)S(=O)(=O)c1cccc2c1CC2 C16H16FN3O3S
S 1.6543 1.6730 -2.1144
C -0.5493 1.6697 2.1229
C 1.7239 0.0953 2.2026
H -0.3615 3.3463 0.6221
H 1.7440 -0.3054 3.2066
C -1.7347 -0.6428 -0.8989
H -2.3593 -2.0781 2.8774
C 2.7188 0.2354 -0.0249
H -0.4769 0.5388 -4.6809
C 1.7072 1.0984 -0.4590
C -0.5257 2.2721 0.6693
O 0.2957 -0.6085 -2.3742
H -1.3994 1.0147 2.3080
C -3.4783 0.8791 -2.1378
C -0.8901 -1.9228 0.6022
N -1.9830 -1.2662 0.3182
H -0.6757 1.2349 -2.4260
H 1.1873 0.5102 -4.5590
F 0.6782 -3.0040 1.9465
C -1.2997 -2.2626 3.0409
O 1.3049 3.0600 -2.1051
C 2.7276 -0.2434 1.2856
H -1.1047 -3.8112 1.5597
N 0.3295 0.9046 -4.1990
H 1.0276 -2.0611 -0.2920
H -1.1741 -2.9669 3.8597
C -2.6902 0.1674 -1.5613
O 2.8190 1.2003 -2.8056
H -0.4629 2.3989 2.9258
H 3.4968 -0.0470 -0.7204
C 0.7321 0.9451 1.7472
H -1.3813 2.0085 0.0500
H -0.8186 -1.3197 3.2935
C 0.7279 1.4507 0.4522
C -0.4521 -0.9364 -1.3029
H 3.5285 -0.9007 1.5937
C 0.2287 0.7682 -2.8097
C -0.6983 -2.8226 1.7798
H -4.1833 1.4959 -2.6377
N 0.0671 -1.7682 -0.3552

**C#Cc1nc([C@H](C)F)[nH]c1O[C@@H](N)S(=O)(=O)c1cccc2c1CC2, C16H16FN3O3S**

Rotational constants (GHz): 0.313, 0.167, 0.139

40
C#Cc1nc([C@H](C)F)[nH]c1O[C@@H](N)S(=O)(=O)c1cccc2c1CC2 C16H16FN3O3S
C 0.3605 -1.2536 -1.5269
C -1.1781 -1.9518 0.0889
C 2.0561 2.8513 1.1369
C 2.4787 2.6763 -0.3120
H -2.5491 -0.5927 3.8839
H 1.1186 -5.8902 0.9039
S -0.1730 0.3475 -2.2414
C -0.1281 -4.0006 1.0497
H 0.7345 -1.9769 -3.3625
C 1.1939 1.3780 -1.8910
H -4.5694 -0.1067 1.6361
C -2.0557 -1.2044 1.9434
F -2.4054 0.9960 2.6490
C -2.8226 -0.3235 2.8657
C 3.4369 2.9991 -1.2568
C 0.5420 -5.0011 0.9638
H 1.8148 3.8702 1.4325
H 2.7290 2.4125 1.8709
O -1.2831 0.8148 -1.4548
H 0.7502 1.0155 1.3205
H -0.1556 2.4636 0.8566
C 0.8065 1.9617 0.7832
N -1.9282 -0.9386 0.6149
C 3.2457 2.4846 -2.5451
N 1.1974 -1.8717 -2.4692
O -0.3168 0.1698 -3.6554
H -4.6685 -1.3977 2.8422
C 1.3787 1.8869 -0.6172
N -1.4609 -2.3210 2.2879
C 2.1503 1.6817 -2.8630
C -4.3169 -0.3842 2.6583
H -2.1642 -0.0980 0.1061
C -0.8973 -2.8107 1.1219
H 1.5332 -2.7631 -2.1335
H 3.9655 2.7079 -3.3196
H 2.0256 1.2900 -3.8624
H 0.8944 -1.0327 -0.6002
H -4.8159 0.2963 3.3443
H 4.2974 3.6148 -1.0349
O -0.8213 -1.9995 -1.2148